Conformers (calculated, isolated molecules, atoms numbered as in the SMILES, hydrogens last, ±0.1 kcal/mol)

CC(=O)CCOC(=O)OCOC(F)(F)F:

conformer: shape | ΔE (kcal/mol)
1: C1-C2-C4-C5 159°; C2-C4-C5-O6 -71°; C4-C5-O6-C7 176°; C5-O6-C7-O8 1°; O6-C7-O9-C10 -176° | 0.00
2: C1-C2-C4-C5 -115°; C2-C4-C5-O6 62°; C4-C5-O6-C7 80°; C5-O6-C7-O8 4°; O6-C7-O9-C10 174° | 0.23
3: C1-C2-C4-C5 80°; C2-C4-C5-O6 65°; C4-C5-O6-C7 -89°; C5-O6-C7-O8 -4°; O6-C7-O9-C10 180° | 0.63
4: C1-C2-C4-C5 180°; C2-C4-C5-O6 176°; C4-C5-O6-C7 79°; C5-O6-C7-O8 0°; O6-C7-O9-C10 180° | 1.50
5: C1-C2-C4-C5 176°; C2-C4-C5-O6 174°; C4-C5-O6-C7 79°; C5-O6-C7-O8 -1°; O6-C7-O9-C10 -179° | 1.57

CC(=O)CCOC(=O)OC[Si](C)(C)C:

1: C1-C2-C4-C5 173°; C2-C4-C5-O6 175°; C4-C5-O6-C7 78°; C5-O6-C7-O8 -1°; O6-C7-O9-C10 -180° | 0.00
2: C1-C2-C4-C5 -178°; C2-C4-C5-O6 -175°; C4-C5-O6-C7 -79°; C5-O6-C7-O8 0°; O6-C7-O9-C10 179° | 0.01
3: C1-C2-C4-C5 -176°; C2-C4-C5-O6 -174°; C4-C5-O6-C7 -79°; C5-O6-C7-O8 0°; O6-C7-O9-C10 -177° | 0.08
4: C1-C2-C4-C5 -162°; C2-C4-C5-O6 69°; C4-C5-O6-C7 -163°; C5-O6-C7-O8 -4°; O6-C7-O9-C10 -173° | 0.28
5: C1-C2-C4-C5 -116°; C2-C4-C5-O6 64°; C4-C5-O6-C7 -179°; C5-O6-C7-O8 -2°; O6-C7-O9-C10 178° | 0.84

CC(=O)CCOC(=O)OCc1ccc(C)cc1:

1: C1-C2-C4-C5 177°; C2-C4-C5-O6 174°; C4-C5-O6-C7 79°; C5-O6-C7-O8 0°; O6-C7-O9-C10 176° | 0.00
2: C1-C2-C4-C5 122°; C2-C4-C5-O6 -65°; C4-C5-O6-C7 -179°; C5-O6-C7-O8 1°; O6-C7-O9-C10 -176° | 0.74
3: C1-C2-C4-C5 -178°; C2-C4-C5-O6 -176°; C4-C5-O6-C7 -78°; C5-O6-C7-O8 0°; O6-C7-O9-C10 180° | 1.03
4: C1-C2-C4-C5 -144°; C2-C4-C5-O6 68°; C4-C5-O6-C7 -178°; C5-O6-C7-O8 -1°; O6-C7-O9-C10 180° | 1.40
5: C1-C2-C4-C5 115°; C2-C4-C5-O6 -64°; C4-C5-O6-C7 177°; C5-O6-C7-O8 1°; O6-C7-O9-C10 178° | 1.73

CC(=O)CCOC(=O)OCc1ccc(N)cc1:

1: C1-C2-C4-C5 113°; C2-C4-C5-O6 -57°; C4-C5-O6-C7 -74°; C5-O6-C7-O8 -6°; O6-C7-O9-C10 -164° | 0.00
2: C1-C2-C4-C5 -114°; C2-C4-C5-O6 64°; C4-C5-O6-C7 178°; C5-O6-C7-O8 -1°; O6-C7-O9-C10 175° | 1.23
3: C1-C2-C4-C5 -174°; C2-C4-C5-O6 179°; C4-C5-O6-C7 -176°; C5-O6-C7-O8 -1°; O6-C7-O9-C10 -175° | 1.37
4: C1-C2-C4-C5 177°; C2-C4-C5-O6 176°; C4-C5-O6-C7 79°; C5-O6-C7-O8 0°; O6-C7-O9-C10 -177° | 1.87

CC(=O)COC(=O)OCC(C)=O:

1: C1-C2-C4-O5 -178°; C2-C4-O5-C6 71°; C4-O5-C6-O7 8°; O5-C6-O8-C9 -180°; C6-O8-C9-C10 -77° | 0.00
2: C1-C2-C4-O5 -175°; C2-C4-O5-C6 72°; C4-O5-C6-O7 6°; O5-C6-O8-C9 -174°; C6-O8-C9-C10 72° | 1.04
3: C1-C2-C4-O5 -1°; C2-C4-O5-C6 -82°; C4-O5-C6-O7 4°; O5-C6-O8-C9 173°; C6-O8-C9-C10 -71° | 1.31
4: C1-C2-C4-O5 -15°; C2-C4-O5-C6 169°; C4-O5-C6-O7 0°; O5-C6-O8-C9 172°; C6-O8-C9-C10 -72° | 1.75
5: C1-C2-C4-O5 172°; C2-C4-O5-C6 -73°; C4-O5-C6-O7 -5°; O5-C6-O8-C9 -178°; C6-O8-C9-C10 73° | 2.79

CC(=O)COC(=O)OCC(C)C:

1: C1-C2-C4-O5 -174°; C2-C4-O5-C6 70°; C4-O5-C6-O7 9°; O5-C6-O8-C9 176°; C6-O8-C9-C10 -80° | 0.00
2: C1-C2-C4-O5 5°; C2-C4-O5-C6 78°; C4-O5-C6-O7 -2°; O5-C6-O8-C9 -179°; C6-O8-C9-C10 83° | 0.36
3: C1-C2-C4-O5 -174°; C2-C4-O5-C6 71°; C4-O5-C6-O7 7°; O5-C6-O8-C9 -179°; C6-O8-C9-C10 83° | 0.46
4: C1-C2-C4-O5 3°; C2-C4-O5-C6 79°; C4-O5-C6-O7 -1°; O5-C6-O8-C9 179°; C6-O8-C9-C10 179° | 0.71
5: C1-C2-C4-O5 3°; C2-C4-O5-C6 79°; C4-O5-C6-O7 -2°; O5-C6-O8-C9 -179°; C6-O8-C9-C10 103° | 0.85